Isomers, calculated (isolated molecules, 298.15 K, ±1.3 kJ/mol)

**C7H6N2O2**

isomer: relative enthalpy (kJ/mol)
C=C[C@@H]1C(=O)NC(=O)[C@H]1C#N: 0.0
C=C[C@@H]1C(=O)NC(=O)[C@@H]1C#N: 6.1

**C14H18F3N2PS2**

C#CC[P@@](CS)[C@@]1(Cn2ccnc2C(F)F)C[C@@H](F)CCS1: 0.0
C#CC[P@@](CS)[C@]1(Cn2ccnc2C(F)F)C[C@H](F)CCS1: 8.1
C#CC[P@@](CS)[C@]1(Cn2ccnc2C(F)F)C[C@@H](F)CCS1: 11.4
C#CC[P@@](CS)[C@@]1(Cn2ccnc2C(F)F)C[C@H](F)CCS1: 12.9

**C12H20N6O2**

CNc1ccnnc1NC(=O)N[C@@H]1CCCN(C)[C@H]1O: 0.0
CNc1ccnnc1NC(=O)N[C@@H]1CCCN(C)[C@@H]1O: 3.7